**Enthalpies of isomers of C15H13NO (computed, gas phase, 298.15 K, ±0.7 kcal/mol)**

{"isomer": "OCc1cccc2cc(-c3ccccc3)[nH]c12", "relative_enthalpy_kcal_per_mol": 0.0}
{"isomer": "Oc1cc2cccc(Cc3ccccc3)c2[nH]1", "relative_enthalpy_kcal_per_mol": 0.5}
{"isomer": "OCc1cc2cccc(-c3ccccc3)c2[nH]1", "relative_enthalpy_kcal_per_mol": 1.7}
{"isomer": "Cc1ccc(-c2ccc(-c3ccco3)[nH]2)cc1", "relative_enthalpy_kcal_per_mol": 16.5}